Effects of one substituent (computed, isolated molecules, 298.15 K, ±2 kJ/mol)

Bond dissociation enthalpy

substituent: molecule; product; bond dissociation enthalpy (kJ/mol)
formyl: CN(C)C(C=O)c1ccccc1; CN(C)C(C=O)c1[c]cccc1 + [H]; 474
methoxy: COC(c1ccccc1)N(C)C; COC(c1[c]cccc1)N(C)C + [H]; 473
methyl: CC(c1ccccc1)N(C)C; CC(c1[c]cccc1)N(C)C + [H]; 471
4-aminophenyl: CN(C)C(c1ccccc1)c1ccc(N)cc1; CN(C)C(c1[c]cccc1)c1ccc(N)cc1 + [H]; 471
H: CN(C)Cc1ccccc1; CN(C)Cc1[c]cccc1 + [H]; 471
hydroxy: CN(C)C(O)c1ccccc1; CN(C)C(O)c1[c]cccc1 + [H]; 469

substituent: molecule; product; bond dissociation enthalpy (kJ/mol)
2-furyl: O=CCCCc1ccco1; O=CCC[CH]c1ccco1 + [H]; 358
carboxy: O=CCCCC(=O)O; O=CCC[CH]C(=O)O + [H]; 395
chloro: O=CCCCCl; O=CCC[CH]Cl + [H]; 410
dimethylphosphino: CP(C)CCCC=O; CP(C)[CH]CCC=O + [H]; 399
acetyl: CC(=O)CCCC=O; CC(=O)[CH]CCC=O + [H]; 385
difluoromethyl: O=CCCCC(F)F; O=CCC[CH]C(F)F + [H]; 423
trifluoromethyl: O=CCCCC(F)(F)F; O=CCC[CH]C(F)(F)F + [H]; 425
4-pyridyl: O=CCCCc1ccncc1; O=CCC[CH]c1ccncc1 + [H]; 373
isopropyl: CC(C)CCCC=O; CC(C)[CH]CCC=O + [H]; 414
fluoromethyl: O=CCCCCF; O=CCC[CH]CF + [H]; 420
oxiranyl: O=CCCCC1CO1; O=CCC[CH]C1CO1 + [H]; 411
trifluoromethoxy: O=CCCCOC(F)(F)F; O=CCC[CH]OC(F)(F)F + [H]; 417
carbamoyl: NC(=O)CCCC=O; NC(=O)[CH]CCC=O + [H]; 393
methylsulfonyl: CS(=O)(=O)CCCC=O; CS(=O)(=O)[CH]CCC=O + [H]; 420
nitro: O=CCCC[N+](=O)[O-]; O=CCC[CH][N+](=O)[O-] + [H]; 403
mercapto: O=CCCCS; O=CCC[CH]S + [H]; 395
dimethylamino: CN(C)CCCC=O; CN(C)[CH]CCC=O + [H]; 388
amino: NCCCC=O; N[CH]CCC=O + [H]; 387
benzyl: O=CCCCCc1ccccc1; O=CCC[CH]Cc1ccccc1 + [H]; 414
aminomethyl: NCCCCC=O; NC[CH]CCC=O + [H]; 415

Loss of hydrogen from the alcohol

substituent: molecule; product; reaction enthalpy (kJ/mol)
tert-butyl: C#CCC(O)CC(C)(C)C; C#CCC(=O)CC(C)(C)C + [H][H]; 65
allyl: C#CCC(O)CCC=C; C#CCC(=O)CCC=C + [H][H]; 69
4-nitrophenyl: C#CCC(O)Cc1ccc([N+](=O)[O-])cc1; C#CCC(=O)Cc1ccc([N+](=O)[O-])cc1 + [H][H]; 73
nitro: C#CCC(O)C[N+](=O)[O-]; C#CCC(=O)C[N+](=O)[O-] + [H][H]; 90
methoxycarbonyl: C#CCC(O)CC(=O)OC; C#CCC(=O)CC(=O)OC + [H][H]; 81
dimethylamino: C#CCC(O)CN(C)C; C#CCC(=O)CN(C)C + [H][H]; 79
trifluoromethyl: C#CCC(O)CC(F)(F)F; C#CCC(=O)CC(F)(F)F + [H][H]; 81
carboxy: C#CCC(O)CC(=O)O; C#CCC(=O)CC(=O)O + [H][H]; 82
acetoxy: C#CCC(O)COC(C)=O; C#CCC(=O)COC(C)=O + [H][H]; 77
H: C#CCC(C)O; C#CCC(C)=O + [H][H]; 69
acetamido: C#CCC(O)CNC(C)=O; C#CCC(=O)CNC(C)=O + [H][H]; 75
ethynyl: C#CCC(O)CC#C; C#CCC(=O)CC#C + [H][H]; 78
mercapto: C#CCC(O)CS; C#CCC(=O)CS + [H][H]; 77
methoxy: C#CCC(O)COC; C#CCC(=O)COC + [H][H]; 82
cyano: C#CCC(O)CC#N; C#CCC(=O)CC#N + [H][H]; 82